Calculated conformers (gas phase, atoms numbered as in the SMILES, hydrogens last, machine-learned potential, ±0.004 eV)

Br/C=C/[C@H]1C[C@@H]1C1CCC1:

conformer: shape | energy above the lowest (eV)
1: C2-C3-C4-C5 20°; C5-C6-C7-C8 93° | 0.000
2: C2-C3-C4-C5 -95°; C5-C6-C7-C8 91° | 0.008
3: C2-C3-C4-C5 -95°; C5-C6-C7-C8 -37° | 0.028
4: C2-C3-C4-C5 -98°; C5-C6-C7-C8 -143° | 0.029
5: C2-C3-C4-C5 -32°; C5-C6-C7-C8 -166° | 0.072

Br/C=C\[C@H]1C[C@H]1C1CCC1:

1: C2-C3-C4-C5 150°; C5-C6-C7-C8 156° | 0.000
2: C2-C3-C4-C5 158°; C5-C6-C7-C8 -101° | 0.039
3: C2-C3-C4-C5 75°; C5-C6-C7-C8 159° | 0.075
4: C2-C3-C4-C5 75°; C5-C6-C7-C8 -101° | 0.113

Br/C=C\[C@H]1C[C@@H]1C1CCC1:

1: C2-C3-C4-C5 148°; C5-C6-C7-C8 -160° | 0.000
2: C2-C3-C4-C5 151°; C5-C6-C7-C8 -33° | 0.009
3: C2-C3-C4-C5 149°; C5-C6-C7-C8 -37° | 0.017

C#CCC(=O)Cc1ccc(OC)cc1:

1: C2-C3-C4-O5 -135°; C3-C4-C6-C7 63°; C4-C6-C7-C8 -104°; C9-C10-O11-C12 0° | 0.000
2: C2-C3-C4-O5 -134°; C3-C4-C6-C7 64°; C4-C6-C7-C8 74°; C9-C10-O11-C12 -1° | 0.002